Calculated geometry and vibrations of C[C@H]1CO[C@@H](N(C)C)C[C@@H]1C(N)=O, C9H18N2O2 (gas phase, Å, at the energy minimum):

31
C[C@H]1CO[C@@H](N(C)C)C[C@@H]1C(N)=O
C -0.010 2.758 -0.184
N -0.943 1.687 0.122
C 0.337 -2.537 1.442
O 2.216 -2.171 -1.536
H -2.656 2.815 -0.443
H -1.386 -0.466 1.391
H -0.076 3.512 0.599
H -2.234 -1.846 0.666
C 2.181 -1.336 -0.652
H 0.484 -1.869 2.293
C 0.301 0.124 -1.355
O -1.932 -0.317 -0.599
H -0.229 3.248 -1.145
H 0.994 0.895 -1.691
H 1.276 -3.053 1.246
H 4.183 -1.324 -0.271
H 1.013 2.392 -0.209
C -2.256 2.248 0.410
C -0.126 -1.758 0.220
C -1.044 0.718 -0.963
C 0.886 -0.689 -0.200
H -1.513 1.181 -1.844
C -1.465 -1.094 0.497
H 0.131 -0.546 -2.197
H -0.242 -2.439 -0.626
H -2.179 2.918 1.264
H 1.072 -0.027 0.651
N 3.307 -0.900 -0.025
H 3.262 -0.286 0.764
H -2.953 1.451 0.647
H -0.401 -3.287 1.729

Vibrational wavenumbers, cm⁻¹: 32, 69, 74, 85, 146, 176, 206, 220, 228, 229, 251, 266, 337, 358, 365, 410, 427, 442, 487, 538, 550, 591, 628, 716, 762, 810, 864, 908, 918, 945, 971, 1003, 1027, 1051, 1070, 1073, 1096, 1119, 1134, 1142, 1171, 1184, 1194, 1227, 1254, 1264, 1295, 1308, 1329, 1341, 1361, 1377, 1380, 1391, 1414, 1424, 1433, 1440, 1471, 1490, 1498, 1499, 1505, 1505, 1509, 1516, 1525, 1624, 1762, 2943, 2948, 2953, 3015, 3026, 3027, 3056, 3068, 3087, 3092, 3098, 3104, 3113, 3114, 3132, 3153, 3607, 3751
Zero-point energy: 722 kJ/mol
Entropy at 298.15 K (vibrations below 60 cm^-1 counted as 60): 489.1 J/(mol K)
Rotational constants (GHz): 1.237, 0.567, 0.472